## Conformers, calculated (gas phase, atoms numbered as in the SMILES, hydrogens last, ±0.1 kcal/mol)

### CO[C@@H]1CCC[C@@H](Oc2nnc[nH]2)C1

conformer  shape                                                                                       relative energy (kcal/mol)
1          C1-O2-C3-C4 -69°; C6-C7-O8-C9 -78°; C7-O8-C9-N10 0°; O2 on C3 axial; O8 on C7 equatorial    0.00
2          C1-O2-C3-C4 -168°; C6-C7-O8-C9 -78°; C7-O8-C9-N10 -3°; O2 on C3 axial; O8 on C7 equatorial  0.14
3          C1-O2-C3-C4 -163°; C6-C7-O8-C9 -162°; C7-O8-C9-N10 0°; O2 on C3 equatorial; O8 on C7 axial  0.28
4          C1-O2-C3-C4 -76°; C6-C7-O8-C9 -160°; C7-O8-C9-N10 3°; O2 on C3 equatorial; O8 on C7 axial   0.64
5          C1-O2-C3-C4 -74°; C6-C7-O8-C9 -161°; C7-O8-C9-N10 2°; O2 on C3 axial; O8 on C7 equatorial   0.69

### CC(=O)CC(=O)OC(F)(F)F

conformer  shape                                                                    relative energy (kcal/mol)
1          C1-C2-C4-C5 -180°; C2-C4-C5-O6 99°; C4-C5-O7-C8 175°; C5-O7-C8-F9 -178°  0.00
2          C1-C2-C4-C5 68°; C2-C4-C5-O6 1°; C4-C5-O7-C8 -179°; C5-O7-C8-F9 61°      0.16
3          C1-C2-C4-C5 -37°; C2-C4-C5-O6 103°; C4-C5-O7-C8 176°; C5-O7-C8-F9 62°    0.24

### FCc1cc(OC(F)(F)F)on1

conformer  shape                                               relative energy (kcal/mol)
1          F1-C2-C3-C4 -52°; C4-C5-O6-C7 1°; C5-O6-C7-F8 -62°  0.00
2          F1-C2-C3-C4 1°; C4-C5-O6-C7 -179°; C5-O6-C7-F8 61°  2.12